**Computed acidities (isolated molecules, 298.15 K, from a machine-learned potential, ±0.5 kcal/mol)**

N#CC(=O)CC(=O)S

| ion formed | atom | deprotonation enthalpy (kcal/mol) |
| --- | --- | --- |
| N#CC(=O)[CH-]C(=O)S | C | 316.5 |
| N#CC(=O)CC(=O)[S-] | S | 318.7 |

NC(=O)C(=O)CC(=O)CCO

| ion formed | atom | deprotonation enthalpy (kcal/mol) |
| --- | --- | --- |
| NC(=O)C(=O)[CH-]C(=O)CCO | C | 326.5 |
| [NH-]C(=O)C(=O)CC(=O)CCO | N | 342.2 |
| NC(=O)C(=O)CC(=O)[CH-]CO | C | 344.3 |
| NC(=O)C(=O)CC(=O)CC[O-] | O | 363.6 |